**Calculated conformers (gas phase, atoms numbered as in the SMILES, hydrogens last, ±0.1 kcal/mol)**

C#C[C@@]1(S(N)(=O)=O)CC[C@H](CCc2ccc(CC)nc2)CN[C@@H]1F

conformer: shape | energy above the lowest (kcal/mol)
1: C2-C3-S4-N5 170°; C3-S4-N5-H26 -140°; C9-C10-C11-C12 72°; C10-C11-C12-C13 62°; C11-C12-C13-C14 68° | 0.00
2: C2-C3-S4-N5 -43°; C3-S4-N5-H26 66°; C9-C10-C11-C12 57°; C10-C11-C12-C13 178°; C11-C12-C13-C14 76°; hydrogen bond N22-H···O7 2.14 Å | 0.06
3: C2-C3-S4-N5 168°; C3-S4-N5-H26 90°; C9-C10-C11-C12 176°; C10-C11-C12-C13 178°; C11-C12-C13-C14 -73° | 0.77
4: C2-C3-S4-N5 45°; C3-S4-N5-H26 74°; C9-C10-C11-C12 176°; C10-C11-C12-C13 -60°; C11-C12-C13-C14 -66° | 1.01
5: C2-C3-S4-N5 -76°; C3-S4-N5-H26 -105°; C9-C10-C11-C12 180°; C10-C11-C12-C13 -56°; C11-C12-C13-C14 118° | 1.56

C#C[C@@]1(S(N)(=O)=O)CC[C@H](CCc2ccc(CC)nc2)CN[C@H]1F

1: C2-C3-S4-N5 -51°; C3-S4-N5-H26 -61°; C9-C10-C11-C12 72°; C10-C11-C12-C13 -180°; C11-C12-C13-C14 -77° | 0.00
2: C2-C3-S4-N5 -50°; C3-S4-N5-H26 -61°; C9-C10-C11-C12 -78°; C10-C11-C12-C13 60°; C11-C12-C13-C14 63° | 0.54
3: C2-C3-S4-N5 -49°; C3-S4-N5-H26 87°; C9-C10-C11-C12 -66°; C10-C11-C12-C13 -77°; C11-C12-C13-C14 131° | 1.04
4: C2-C3-S4-N5 47°; C3-S4-N5-H26 -91°; C9-C10-C11-C12 -55°; C10-C11-C12-C13 179°; C11-C12-C13-C14 73° | 1.59
5: C2-C3-S4-N5 65°; C3-S4-N5-H26 107°; C9-C10-C11-C12 56°; C10-C11-C12-C13 -91°; C11-C12-C13-C14 -62° | 2.50

Nc1noc(C(=O)Nc2ccc3ncccc3c2S)n1

1: H21-N1-C2-N3 154°; O4-C5-C6-O7 -1°; C5-C6-N8-C9 180°; C6-N8-C9-C10 3°; C17-C18-S19-H29 85° | 0.00
2: H21-N1-C2-N3 -154°; O4-C5-C6-O7 1°; C5-C6-N8-C9 -179°; C6-N8-C9-C10 4°; C17-C18-S19-H29 -93° | 0.00
3: H21-N1-C2-N3 -21°; O4-C5-C6-O7 -180°; C5-C6-N8-C9 179°; C6-N8-C9-C10 3°; C17-C18-S19-H29 87° | 1.95
4: H21-N1-C2-N3 -20°; O4-C5-C6-O7 4°; C5-C6-N8-C9 -173°; C6-N8-C9-C10 125°; C17-C18-S19-H29 48° | 3.39

CC(=O)[C@@H]1CCS[C@@](O)(S)O1

1: C1-C2-C4-C5 148°; S7-C8-O9-H20 -65°; S7-C8-S10-H21 177°; C2 on C4 equatorial; O9 on C8 equatorial; S10 on C8 axial | 0.00
2: C1-C2-C4-C5 118°; S7-C8-O9-H20 166°; S7-C8-S10-H21 -48°; C2 on C4 equatorial; O9 on C8 equatorial; S10 on C8 axial | 0.77
3: C1-C2-C4-C5 176°; S7-C8-O9-H20 29°; S7-C8-S10-H21 -67°; C2 on C4 axial; O9 on C8 axial; S10 on C8 equatorial | 2.54
4: C1-C2-C4-C5 160°; S7-C8-O9-H20 -65°; S7-C8-S10-H21 -162° | 2.92
5: C1-C2-C4-C5 158°; S7-C8-O9-H20 35°; S7-C8-S10-H21 -161° | 3.04